**Vibrations of C=CC[C@H]1CC[C@@H](B(O)O)CC1, C9H17BO2, computed (isolated molecules, harmonic)**

Harmonic vibrations (cm^-1): 24, 40, 56, 99, 147, 195, 210, 242, 271, 348, 361, 395, 429, 445, 448, 502, 536, 579, 611, 652, 726, 754, 790, 813, 875, 898, 924, 931, 934, 953, 986, 1017, 1026, 1034, 1047, 1071, 1084, 1104, 1124, 1128, 1189, 1206, 1215, 1266, 1283, 1310, 1318, 1322, 1337, 1366, 1373, 1377, 1389, 1393, 1398, 1408, 1434, 1458, 1482, 1484, 1495, 1497, 1508, 1689, 2974, 3002, 3007, 3011, 3013, 3028, 3043, 3047, 3057, 3062, 3063, 3092, 3139, 3156, 3233, 3854, 3881
Zero-point energy: 674 kJ/mol
Entropy at 298.15 K (vibrations below 60 cm^-1 counted as 60): 463.4 J/(mol K)
Rotational constants (GHz): 1.385, 0.552, 0.517